## Calculated reaction enthalpies from bond strengths (isolated molecules, 298.15 K, bond dissociation enthalpies in kJ/mol, machine-learned potential, ±1.9 kJ/mol)

CN(C=O)CCO + methane (C) -> ethanol (CCO) + N,N-dimethylformamide (CN(C)C=O): ΔH 22 kJ/mol
  broken: C-C in CN(C=O)CCO 339, C-H in methane (C) 438
  formed: C-C in ethanol (CCO) 364, C-H in N,N-dimethylformamide (CN(C)C=O) 391